# Calculated bond dissociation enthalpies (gas phase, 298.15 K, ±2 kJ/mol)

## CCc1ccc(C2CC2)[nH]1

bond	radicals formed	bond dissociation enthalpy (kJ/mol)
C-C	[CH3] + [CH2]c1ccc(C2CC2)[nH]1	309.7
C-H	C[CH]c1ccc(C2CC2)[nH]1 + [H]	353.6
N-H	CCC1=CC=C(C2CC2)[N]1 + [H]	356.8
C-H	CCc1ccc([C]2CC2)[nH]1 + [H]	398.8
C-H	[CH2]Cc1ccc(C2CC2)[nH]1 + [H]	422.8
C-H	CCc1ccc(C2[CH]C2)[nH]1 + [H]	454.7
C-C	[CH2]C + [c]1ccc(C2CC2)[nH]1	457.7
C-H	CCc1[c]cc(C2CC2)[nH]1 + [H]	497.6
C-H	CCc1c[c]c(C2CC2)[nH]1 + [H]	498.5
C-C	CCc1cc[c][nH]1 + [CH]1CC1	501.3

## CN(C)c1cccc(C(=O)NCC(C)(C)C)c1

bond	radicals formed	bond dissociation enthalpy (kJ/mol)
C-N	[CH3] + C[N]c1cccc(C(=O)NCC(C)(C)C)c1	296.3
C-C	[CH2]NC(=O)c1cccc(N(C)C)c1 + C[C](C)C	339.3
C-C	C[C](C)CNC(=O)c1cccc(N(C)C)c1 + [CH3]	369.2
C-H	[CH2]N(C)c1cccc(C(=O)NCC(C)(C)C)c1 + [H]	376.9
C-H	CN(C)c1cccc(C(=O)N[CH]C(C)(C)C)c1 + [H]	393.2
C-N	C[N]C + CC(C)(C)CNC(=O)c1c[c]ccc1	399.1
C-N	CN(C)c1cccc(C([NH])=O)c1 + [CH2]C(C)(C)C	401.7
C-N	CN(C)c1cccc([C]=O)c1 + CC(C)(C)C[NH]	403.2
C-C	CN(C)c1c[c]ccc1 + CC(C)(C)CN[C]=O	424.9
C-H	[CH2]C(C)(C)CNC(=O)c1cccc(N(C)C)c1 + [H]	427.1
N-H	CN(C)c1cccc(C(=O)[N]CC(C)(C)C)c1 + [H]	442.2
C-H	CN(C)c1[c]c(C(=O)NCC(C)(C)C)ccc1 + [H]	460.6
C-H	CN(C)c1[c]ccc(C(=O)NCC(C)(C)C)c1 + [H]	466.2
C-H	CN(C)c1cc[c]c(C(=O)NCC(C)(C)C)c1 + [H]	467.3
C-H	CN(C)c1c[c]cc(C(=O)NCC(C)(C)C)c1 + [H]	469.9